**Calculated conformers (gas phase, atoms numbered as in the SMILES, hydrogens last, ±0.4 kJ/mol)**

N[C@H]1CCCC[C@H]1Br

| conformer | shape | energy above the lowest (kJ/mol) |
| --- | --- | --- |
| 1 | H9-N1-C2-C3 178°; N1 on C2 equatorial; Br8 on C7 axial | 0.00 |
| 2 | H9-N1-C2-C3 179°; N1 on C2 axial; Br8 on C7 equatorial | 0.84 |
| 3 | H9-N1-C2-C3 -62°; N1 on C2 axial; Br8 on C7 equatorial | 2.79 |
| 4 | H9-N1-C2-C3 62°; N1 on C2 equatorial; Br8 on C7 axial | 9.85 |
| 5 | H9-N1-C2-C3 73°; N1 on C2 axial; Br8 on C7 equatorial | 15.36 |

CC(C)c1cocc1C(C)(C)C

| conformer | shape | energy above the lowest (kJ/mol) |
| --- | --- | --- |
| 1 | C1-C2-C4-C5 62°; C7-C8-C9-C10 -119° | 0.00 |
| 2 | C1-C2-C4-C5 -109°; C7-C8-C9-C10 -148° | 5.93 |
| 3 | C1-C2-C4-C5 -100°; C7-C8-C9-C10 15° | 15.05 |

O=C(O)[C@H]1CSC[C@H]2Cc3ccccc3[C@@]21CCO

| conformer | shape | energy above the lowest (kJ/mol) |
| --- | --- | --- |
| 1 | O1-C2-O3-H20 -2°; O1-C2-C4-C5 -42°; C15-C16-C17-C18 -31°; C16-C17-C18-O19 -60°; C17-C18-O19-H37 -53°; C2 on C4 equatorial; C9 on C8 equatorial; C15 on C16 equatorial; C17 on C16 axial; hydrogen bond O19-H···O1 2.06 Å | 0.00 |
| 2 | O1-C2-O3-H20 1°; O1-C2-C4-C5 -63°; C15-C16-C17-C18 54°; C16-C17-C18-O19 -173°; C17-C18-O19-H37 61°; C2 on C4 equatorial; C9 on C8 equatorial; C15 on C16 equatorial; C17 on C16 axial | 4.19 |
| 3 | O1-C2-O3-H20 1°; O1-C2-C4-C5 -105°; C15-C16-C17-C18 -62°; C16-C17-C18-O19 165°; C17-C18-O19-H37 174°; C2 on C4 equatorial; C9 on C8 equatorial; C15 on C16 equatorial; C17 on C16 axial | 8.65 |
| 4 | O1-C2-O3-H20 -1°; O1-C2-C4-C5 128°; C15-C16-C17-C18 56°; C16-C17-C18-O19 -174°; C17-C18-O19-H37 64°; C2 on C4 equatorial; C9 on C8 equatorial; C15 on C16 equatorial; C17 on C16 axial | 9.67 |
| 5 | O1-C2-O3-H20 0°; O1-C2-C4-C5 139°; C15-C16-C17-C18 -44°; C16-C17-C18-O19 85°; C17-C18-O19-H37 -73° | 12.84 |

O=C(O)[C@H]1CSC[C@@H]2Cc3ccccc3[C@]21CCO

| conformer | shape | energy above the lowest (kJ/mol) |
| --- | --- | --- |
| 1 | O1-C2-O3-H20 1°; O1-C2-C4-C5 -126°; C15-C16-C17-C18 58°; C16-C17-C18-O19 67°; C17-C18-O19-H37 175°; C2 on C4 axial; C9 on C8 equatorial; C15 on C16 equatorial; C17 on C16 axial | 0.00 |
| 2 | O1-C2-O3-H20 2°; O1-C2-C4-C5 138°; C15-C16-C17-C18 58°; C16-C17-C18-O19 66°; C17-C18-O19-H37 -77°; hydrogen bond O19-H···O1 2.13 Å | 11.54 |
| 3 | O1-C2-O3-H20 -2°; O1-C2-C4-C5 -55°; C15-C16-C17-C18 50°; C16-C17-C18-O19 61°; C17-C18-O19-H37 73° | 14.29 |
| 4 | O1-C2-O3-H20 -2°; O1-C2-C4-C5 -53°; C15-C16-C17-C18 -54°; C16-C17-C18-O19 176°; C17-C18-O19-H37 -64° | 16.99 |
| 5 | O1-C2-O3-H20 1°; O1-C2-C4-C5 121°; C15-C16-C17-C18 -52°; C16-C17-C18-O19 -82°; C17-C18-O19-H37 -77°; C2 on C4 axial; C9 on C8 equatorial; C15 on C16 equatorial; C17 on C16 axial | 19.77 |